Electron affinities of radicals, computed (isolated molecules, 298.15 K, from a machine-learned potential, ±0.5 kcal/mol)

radical	anion	electron affinity (kcal/mol)
COC(=O)[C](N)C(=O)OCCO	COC(=O)[C-](N)C(=O)OCCO	46.9
COC(=O)C([NH])C(=O)OCCO	COC(=O)C([NH-])C(=O)OCCO	38.9
COC(=O)C(N)C(=O)OCC[O]	COC(=O)C(N)C(=O)OCC[O-]	61.2
COC(=O)[C](N)C(=O)OCCc1ccccc1	COC(=O)[C-](N)C(=O)OCCc1ccccc1	41.5
COC(=O)C([NH])C(=O)OCCc1ccccc1	COC(=O)C([NH-])C(=O)OCCc1ccccc1	36.1
COC(=O)[C](N)C(=O)OCCl	COC(=O)[C-](N)C(=O)OCCl	47.1
COC(=O)C([NH])C(=O)OCCl	COC(=O)C([NH-])C(=O)OCCl	40.4
COC(=O)[C](N)C(=O)OCF	COC(=O)[C-](N)C(=O)OCF	46.4
COC(=O)C([NH])C(=O)OCF	COC(=O)C([NH-])C(=O)OCF	40.8